## Geometry, computed (isolated molecules, Å, at the energy minimum)

25
C8H12O3S2
C 0.6308 -1.3129 -0.8706
S 1.9785 -1.4825 0.1849
C -1.1175 0.1684 1.6365
O -0.5295 2.1186 -1.6724
H -0.5208 0.9811 2.0375
C 0.7733 2.7744 0.5882
H -1.2976 2.5370 -1.2309
S -1.7490 0.5980 0.0184
H 0.9849 3.5197 -0.1751
C -0.1722 -2.4212 -0.8129
H -1.0731 -2.5180 -1.4008
C 1.4685 -3.0341 0.6974
O 0.8762 1.4575 0.0444
C -0.1215 1.0948 -0.8513
H 1.2990 0.2665 -2.1725
C 0.3907 -0.0746 -1.6744
H -0.2149 2.9603 1.0075
H 1.5227 2.8251 1.3718
H -1.9917 -0.0144 2.2570
H -0.5212 -0.7381 1.5440
C 0.3044 -3.4102 0.0899
O -2.4305 1.9332 0.1337
H -0.1870 -4.3526 0.2738
H -0.3535 -0.2898 -2.4392
H 2.0512 -3.5862 1.4152

Structure: CO[C@@](O)(Cc1cccs1)[S@@](C)=O

25
C9H10F3NO2
C 1.4166 0.9059 2.9762
C -0.4223 -2.0549 -1.8291
H -0.7011 3.2668 2.3219
H -0.3336 -1.9839 0.8062
H 0.8013 0.7231 -2.8432
F 0.0297 -3.1734 -1.2610
H 1.4727 -1.0874 2.1757
C -0.6483 -1.0084 0.4414
C 0.9634 -0.1326 2.1675
F -1.7433 -2.1769 -1.9704
C -0.2393 2.2898 2.2631
O 1.3002 -0.7368 -1.0018
C -0.1560 0.0687 1.3637
C -0.0897 -0.8156 -0.9737
H -0.7700 0.2882 -3.5556
H 1.5737 -0.1297 -0.3052
H -1.6330 1.5349 0.8138
H -1.7343 -0.9919 0.3743
F 0.1120 -1.9790 -3.0469
H 2.2838 0.7642 3.6080
H -0.5593 1.8638 -2.7640
O -0.7170 0.3240 -1.4750
C -0.7664 1.3198 1.4217
C -0.2771 0.8161 -2.7416
N 0.8377 2.1052 3.0341

Structure: CO[C@@](O)(Cc1ccncc1)C(F)(F)F

26
C9H13NO3
H -0.6534 0.0492 2.1688
C 0.1328 -1.1466 -0.1929
H 1.0102 0.1767 2.7809
H 3.9808 -0.6651 1.7258
N -3.4324 0.5113 -1.9856
O 2.1781 -0.7890 0.8422
H -2.3810 -0.8823 0.8887
C -2.2777 0.4361 -2.6546
H -0.0169 1.6257 2.6626
C -3.4270 0.0386 -0.7384
H 3.1053 0.8802 1.6722
H -0.1167 -1.6974 0.7124
H -2.2937 0.8143 -3.6688
C -1.1056 -0.0887 -2.1270
C -1.1037 -0.5711 -0.8197
C -2.3057 -0.5051 -0.1226
O 1.6812 0.4760 -1.0158
C 1.1874 -0.0966 0.1522
C 0.2368 0.6776 2.1998
O 0.6956 0.9887 0.8946
H 0.6195 -1.8434 -0.8741
H -4.3670 0.0941 -0.2042
C 3.3461 -0.0281 1.1185
H 3.8632 0.2353 0.1978
H -0.2056 -0.1188 -2.7232
H 1.6496 1.4284 -0.8897

Structure: COC(O)(Cc1ccncc1)OC

23
C7H13ClO2
H -3.0009 0.6177 1.2975
H -0.1558 -2.0807 -0.4179
C -0.1396 1.1877 0.0374
O -2.4003 0.9241 0.6104
H 1.7490 0.7450 -1.8887
C -0.1495 0.1062 -1.0240
H 0.1574 0.2397 3.4905
O -0.9879 -0.2503 1.8383
C 0.8255 0.2618 -2.2119
C 0.4916 -1.2744 -0.7529
H 0.4613 0.7529 -3.1116
H 1.3349 -1.1831 -0.0666
C 0.1924 -0.4045 2.6146
H -0.4004 2.1495 -0.4040
H 1.9643 -1.6876 -2.4288
H 0.8554 1.2943 0.4698
Cl -1.0179 2.3467 2.3454
C -1.1446 0.9302 1.1436
H 0.2108 -1.4466 2.9159
H 0.2494 -1.7391 -2.8754
H -1.1634 -0.0328 -1.3992
H 1.0869 -0.1823 2.0349
C 0.9814 -1.2743 -2.2173

Structure: CO[C@@](O)(Cl)CC1CCC1

17
C5H8ClNO2
H 1.8567 -0.3612 1.3817
C 1.5303 -1.0328 0.5893
C -2.2209 1.0379 -0.3635
C 1.4879 -2.3953 1.1179
H -0.1424 -1.2494 -0.7610
H -2.1489 1.5038 0.6179
C 0.1537 0.8122 -0.4503
H 2.2667 -0.9864 -0.2099
N 1.4271 -3.4717 1.5346
H -2.9766 1.5428 -0.9545
H -2.4842 -0.0140 -0.2623
O -1.0022 1.1921 -1.0840
C 0.1566 -0.6117 0.0719
Cl 0.4245 1.9504 0.9995
H -0.5832 -0.7067 0.8628
H 1.0704 1.8210 -1.7623
O 1.1846 0.9691 -1.3278

Structure: CO[C@@](O)(Cl)CCC#N

19
C5H9ClO4
H -0.9330 0.3227 3.2923
Cl -1.9408 -0.7971 -0.1719
H 1.1048 1.3213 -0.0351
O 1.9741 -1.3889 -2.7997
C -0.5458 0.2012 0.6256
C -1.6973 0.7020 2.6196
H -0.3725 -0.2619 -2.2087
C 0.5330 0.1515 -1.7634
O 0.1980 -0.6491 1.3794
O 1.8199 -1.5322 -0.5842
H -2.4306 -0.0766 2.4147
H -2.1858 1.5680 3.0519
H -0.4269 1.7656 -0.7739
C 0.1994 0.9213 -0.4945
H 0.8235 -1.1095 0.7916
H 0.9536 0.8347 -2.5006
C 1.4937 -0.9892 -1.6169
H 2.5483 -2.1464 -2.6273
O -1.1157 1.1623 1.4010

Structure: CO[C@@](O)(Cl)CCC(=O)O